## Conformers (computed, gas phase, atoms numbered as in the SMILES, hydrogens last, ±0.1 kcal/mol)

### C/N=C(\[SiH3])CP(C)C

conformer: shape | ΔE (kcal/mol)
1: N2-C3-C5-P6 -106°; C3-C5-P6-C7 78° | 0.00
2: N2-C3-C5-P6 -89°; C3-C5-P6-C7 60° | 0.89
3: N2-C3-C5-P6 -85°; C3-C5-P6-C7 -170° | 2.15

### C/N=C(\[SiH3])Cc1ccc(C#N)cc1

1: N2-C3-C5-C6 -109°; C3-C5-C6-C7 63° | 0.00
2: N2-C3-C5-C6 106°; C3-C5-C6-C7 -62° | 0.02

### C/N=C(\[SiH3])Cc1ccc(Cl)cc1

1: N2-C3-C5-C6 113°; C3-C5-C6-C7 -60° | 0.00
2: N2-C3-C5-C6 1°; C3-C5-C6-C7 -77° | 2.11

### C/N=C(/[SiH3])Cc1ccccc1

1: N2-C3-C5-C6 -122°; C3-C5-C6-C7 56° | 0.00
2: N2-C3-C5-C6 123°; C3-C5-C6-C7 119° | 0.04
3: N2-C3-C5-C6 -65°; C3-C5-C6-C7 -41° | 0.31
4: N2-C3-C5-C6 69°; C3-C5-C6-C7 33° | 0.47

### C/N=C(\[SiH3])Cc1ccccc1

1: N2-C3-C5-C6 110°; C3-C5-C6-C7 -61° | 0.00
2: N2-C3-C5-C6 -114°; C3-C5-C6-C7 57° | 0.02

### C/N=C(/[SiH3])Cc1ccco1

1: N2-C3-C5-C6 110°; C3-C5-C6-C7 105° | 0.00
2: N2-C3-C5-C6 -100°; C3-C5-C6-C7 -106° | 0.31
3: N2-C3-C5-C6 -88°; C3-C5-C6-C7 106° | 0.74